**Bond dissociation enthalpies (computed, isolated molecules, 298.15 K, from a machine-learned potential, ±0.5 kcal/mol)**

**COc1cc(OC)cc(N(C)C)c1**

bond	radicals formed	bond dissociation enthalpy (kcal/mol)
C-O	methyl radical, [CH3] + COc1cc([O])cc(N(C)C)c1	63.3
C-O	methoxy radical, C[O] + COc1c[c]cc(N(C)C)c1	101.5
C-N	COc1c[c]cc(OC)c1 + C[N]C	94.5
C-N	C[N]c1cc(OC)cc(OC)c1 + methyl radical, [CH3]	69.5
C-H	[CH2]Oc1cc(OC)cc(N(C)C)c1 + hydrogen atom, [H]	97.3
C-H	COc1[c]c(OC)cc(N(C)C)c1 + hydrogen atom, [H]	114.0
C-H	COc1[c]c(N(C)C)cc(OC)c1 + hydrogen atom, [H]	112.1
C-H	[CH2]N(C)c1cc(OC)cc(OC)c1 + hydrogen atom, [H]	89.9

**NC(=O)c1cscc1F**

bond	radicals formed	bond dissociation enthalpy (kcal/mol)
C-N	amino radical, [NH2] + O=[C]c1cscc1F	101.2
C-C	N[C]=O + Fc1[c]csc1	106.0
C-F	NC(=O)c1[c]csc1 + fluorine atom, [F]	125.3
N-H	[NH]C(=O)c1cscc1F + hydrogen atom, [H]	114.1
C-H	NC(=O)c1[c]scc1F + hydrogen atom, [H]	120.1
C-H	NC(=O)c1cs[c]c1F + hydrogen atom, [H]	120.1

**c1n[nH]c2c1CCOC2**

bond	radicals formed	bond dissociation enthalpy (kcal/mol)
C-H	[c]1n[nH]c2c1CCOC2 + hydrogen atom, [H]	116.9
N-H	C1=N[N]C2=C1CCOC2 + hydrogen atom, [H]	104.7
C-H	[CH]1COCc2[nH]ncc21 + hydrogen atom, [H]	90.7
C-H	[CH]1Cc2cn[nH]c2CO1 + hydrogen atom, [H]	97.2
C-H	[CH]1OCCc2cn[nH]c21 + hydrogen atom, [H]	84.0

**O=C(NCC(F)(F)F)c1cccc([N+](=O)[O-])c1**

bond	radicals formed	bond dissociation enthalpy (kcal/mol)
C-N	O=[C]c1cccc([N+](=O)[O-])c1 + [NH]CC(F)(F)F	97.8
C-N	[NH]C(=O)c1cccc([N+](=O)[O-])c1 + [CH2]C(F)(F)F	95.9
C-C	[CH2]NC(=O)c1cccc([N+](=O)[O-])c1 + F[C](F)F	91.8
C-F	O=C(NC[C](F)F)c1cccc([N+](=O)[O-])c1 + fluorine atom, [F]	127.7
C-C	O=[C]NCC(F)(F)F + O=[N+]([O-])c1c[c]ccc1	102.1
N-H	O=C([N]CC(F)(F)F)c1cccc([N+](=O)[O-])c1 + hydrogen atom, [H]	108.1
C-H	O=C(N[CH]C(F)(F)F)c1cccc([N+](=O)[O-])c1 + hydrogen atom, [H]	94.8
C-H	O=C(NCC(F)(F)F)c1[c]ccc([N+](=O)[O-])c1 + hydrogen atom, [H]	112.3
C-H	O=C(NCC(F)(F)F)c1c[c]cc([N+](=O)[O-])c1 + hydrogen atom, [H]	113.8
C-H	O=C(NCC(F)(F)F)c1cc[c]c([N+](=O)[O-])c1 + hydrogen atom, [H]	115.9
C-H	O=C(NCC(F)(F)F)c1[c]c([N+](=O)[O-])ccc1 + hydrogen atom, [H]	113.5
C-N	O=C(NCC(F)(F)F)c1c[c]ccc1 + O=[N+][O-]	72.8

**C=C(C)C[SiH2][N+](=O)[O-]**

bond	radicals formed	bond dissociation enthalpy (kcal/mol)
C-C	C=[C]C[SiH2][N+](=O)[O-] + methyl radical, [CH3]	99.7
C-C	C=[C]C + [CH2][SiH2][N+](=O)[O-]	97.5
C-Si	[CH2]C(=C)C + O=[N+]([O-])[SiH2]	78.6
C-H	[CH]=C(C)C[SiH2][N+](=O)[O-] + hydrogen atom, [H]	111.9
C-H	[CH2]C(=C)C[SiH2][N+](=O)[O-] + hydrogen atom, [H]	88.4
C-H	C=C(C)[CH][SiH2][N+](=O)[O-] + hydrogen atom, [H]	87.1
Si-H	C=C(C)C[SiH][N+](=O)[O-] + hydrogen atom, [H]	92.3
N-Si	C=C(C)C[SiH2] + O=[N+][O-]	68.3

**C=CC(OC=CC(C)C)c1ccccc1**

bond	radicals formed	bond dissociation enthalpy (kcal/mol)
C-C	vinyl radical, [CH]=C + CC(C)C=CO[CH]c1ccccc1	86.5
C-O	C=C[CH]c1ccccc1 + CC(C)C=C[O]	40.9
C-O	C=CC([O])c1ccccc1 + [CH]=CC(C)C	101.3
C-C	[CH]=COC(C=C)c1ccccc1 + isopropyl radical, C[CH]C	99.9
C-C	C=CC(OC=C[CH]C)c1ccccc1 + methyl radical, [CH3]	74.6
C-C	C=C[CH]OC=CC(C)C + phenyl radical, [c]1ccccc1	85.4
C-H	[CH]=CC(OC=CC(C)C)c1ccccc1 + hydrogen atom, [H]	112.0
C-H	C=[C]C(OC=CC(C)C)c1ccccc1 + hydrogen atom, [H]	109.5
C-H	C=C[C](OC=CC(C)C)c1ccccc1 + hydrogen atom, [H]	79.6
C-H	C=CC(O[C]=CC(C)C)c1ccccc1 + hydrogen atom, [H]	107.5
C-H	C=CC(OC=[C]C(C)C)c1ccccc1 + hydrogen atom, [H]	109.1
C-H	C=CC(OC=C[C](C)C)c1ccccc1 + hydrogen atom, [H]	84.2
C-H	[CH2]C(C)C=COC(C=C)c1ccccc1 + hydrogen atom, [H]	101.9
C-H	C=CC(OC=CC(C)C)c1[c]cccc1 + hydrogen atom, [H]	112.7
C-H	C=CC(OC=CC(C)C)c1c[c]ccc1 + hydrogen atom, [H]	112.6
C-H	C=CC(OC=CC(C)C)c1cc[c]cc1 + hydrogen atom, [H]	113.5